## Enthalpies of homolysis, computed (gas phase, 298.15 K, ±0.5 kcal/mol)

### COC(O)CC(N)=O

| bond | radicals formed | enthalpy of homolysis (kcal/mol) |
| --- | --- | --- |
| C-O | methyl radical, [CH3] + NC(=O)CC([O])O | 86.6 |
| C-C | CO[CH]O + [CH2]C(N)=O | 89.0 |
| C-O | methoxy radical, C[O] + NC(=O)C[CH]O | 89.9 |
| C-C | [CH2]C(O)OC + N[C]=O | 91.4 |
| C-H | CO[C](O)CC(N)=O + hydrogen atom, [H] | 96.8 |
| C-H | [CH2]OC(O)CC(N)=O + hydrogen atom, [H] | 97.1 |
| C-H | COC(O)[CH]C(N)=O + hydrogen atom, [H] | 98.8 |
| C-O | CO[CH]CC(N)=O + hydroxyl radical, [OH] | 101.1 |
| C-N | COC(O)C[C]=O + amino radical, [NH2] | 101.4 |
| O-H | COC([O])CC(N)=O + hydrogen atom, [H] | 108.8 |
| N-H | COC(O)CC([NH])=O + hydrogen atom, [H] | 115.6 |

### COC(O)CCC(=O)O

| bond | radicals formed | enthalpy of homolysis (kcal/mol) |
| --- | --- | --- |
| C-O | methyl radical, [CH3] + [O]C(O)CCC(=O)O | 84.8 |
| C-C | [CH2]C(O)OC + [CH2]C(=O)O | 89.4 |
| C-O | methoxy radical, C[O] + O=C(O)CC[CH]O | 89.7 |
| C-C | CO[CH]O + [CH2]CC(=O)O | 91.3 |
| C-H | COC(O)C[CH]C(=O)O + hydrogen atom, [H] | 94.3 |
| C-C | [CH2]CC(O)OC + O=[C]O | 94.7 |
| C-H | CO[C](O)CCC(=O)O + hydrogen atom, [H] | 95.9 |
| C-H | [CH2]OC(O)CCC(=O)O + hydrogen atom, [H] | 97.1 |
| C-H | COC(O)[CH]CC(=O)O + hydrogen atom, [H] | 99.9 |
| C-O | CO[CH]CCC(=O)O + hydroxyl radical, [OH] | 100.8 |
| O-H | COC([O])CCC(=O)O + hydrogen atom, [H] | 107.1 |
| C-O | COC(O)CC[C]=O + hydroxyl radical, [OH] | 111.0 |
| O-H | COC(O)CCC([O])=O + hydrogen atom, [H] | 111.0 |

### COC(O)CCC(C)=O

| bond | radicals formed | enthalpy of homolysis (kcal/mol) |
| --- | --- | --- |
| C-O | methyl radical, [CH3] + CC(=O)CCC([O])O | 85.9 |
| C-C | [CH2]CC(O)OC + acetyl radical, C[C]=O | 85.9 |
| C-C | COC(O)CC[C]=O + methyl radical, [CH3] | 86.6 |
| C-C | [CH2]C(O)OC + [CH2]C(C)=O | 87.9 |
| C-O | methoxy radical, C[O] + CC(=O)CC[CH]O | 89.7 |
| C-C | CO[CH]O + [CH2]CC(C)=O | 91.7 |
| C-H | COC(O)C[CH]C(C)=O + hydrogen atom, [H] | 92.0 |
| C-H | CO[C](O)CCC(C)=O + hydrogen atom, [H] | 95.8 |
| C-H | [CH2]OC(O)CCC(C)=O + hydrogen atom, [H] | 97.0 |
| C-H | [CH2]C(=O)CCC(O)OC + hydrogen atom, [H] | 97.3 |
| C-H | COC(O)[CH]CC(C)=O + hydrogen atom, [H] | 99.5 |
| C-O | CO[CH]CCC(C)=O + hydroxyl radical, [OH] | 101.3 |
| O-H | COC([O])CCC(C)=O + hydrogen atom, [H] | 107.1 |

### COC(O)CCCl

| bond | radicals formed | enthalpy of homolysis (kcal/mol) |
| --- | --- | --- |
| C-O | methyl radical, [CH3] + [O]C(O)CCCl | 83.4 |
| C-Cl | [CH2]CC(O)OC + chlorine atom, [Cl] | 84.7 |
| C-C | CO[CH]O + [CH2]CCl | 89.2 |
| C-C | [CH2]C(O)OC + [CH2]Cl | 90.1 |
| C-O | methoxy radical, C[O] + O[CH]CCCl | 90.3 |
| C-H | CO[C](O)CCCl + hydrogen atom, [H] | 96.6 |
| C-H | [CH2]OC(O)CCCl + hydrogen atom, [H] | 97.3 |
| C-H | COC(O)C[CH]Cl + hydrogen atom, [H] | 97.8 |
| C-O | CO[CH]CCCl + hydroxyl radical, [OH] | 99.0 |
| C-H | COC(O)[CH]CCl + hydrogen atom, [H] | 99.4 |
| O-H | COC([O])CCCl + hydrogen atom, [H] | 105.5 |

### COC(O)CN

| bond | radicals formed | enthalpy of homolysis (kcal/mol) |
| --- | --- | --- |
| C-O | methyl radical, [CH3] + NCC([O])O | 83.4 |
| C-C | CO[CH]O + [CH2]N | 85.2 |
| C-N | [CH2]C(O)OC + amino radical, [NH2] | 90.0 |
| C-O | methoxy radical, C[O] + NC[CH]O | 90.5 |
| C-H | COC(O)[CH]N + hydrogen atom, [H] | 93.9 |
| C-H | CO[C](O)CN + hydrogen atom, [H] | 96.3 |
| C-H | [CH2]OC(O)CN + hydrogen atom, [H] | 96.9 |
| N-H | COC(O)C[NH] + hydrogen atom, [H] | 101.9 |
| C-O | CO[CH]CN + hydroxyl radical, [OH] | 102.0 |
| O-H | COC([O])CN + hydrogen atom, [H] | 107.2 |

### COC(O)CO

| bond | radicals formed | enthalpy of homolysis (kcal/mol) |
| --- | --- | --- |
| C-O | methyl radical, [CH3] + [O]C(O)CO | 84.6 |
| C-C | CO[CH]O + [CH2]O | 88.4 |
| C-O | methoxy radical, C[O] + O[CH]CO | 90.8 |
| C-H | COC(O)[CH]O + hydrogen atom, [H] | 95.7 |
| C-H | [CH2]OC(O)CO + hydrogen atom, [H] | 97.2 |
| C-O | [CH2]C(O)OC + hydroxyl radical, [OH] | 97.5 |
| C-H | CO[C](O)CO + hydrogen atom, [H] | 98.0 |
| C-O | CO[CH]CO + hydroxyl radical, [OH] | 100.8 |
| O-H | COC([O])CO + hydrogen atom, [H] | 107.1 |
| O-H | COC(O)C[O] + hydrogen atom, [H] | 107.3 |

### COC(O)COc1ccccc1

| bond | radicals formed | enthalpy of homolysis (kcal/mol) |
| --- | --- | --- |
| C-O | [CH2]C(O)OC + phenoxy radical, [O]c1ccccc1 | 67.4 |
| C-O | methyl radical, [CH3] + [O]C(O)COc1ccccc1 | 84.8 |
| C-C | CO[CH]O + [CH2]Oc1ccccc1 | 86.7 |
| C-O | methoxy radical, C[O] + O[CH]COc1ccccc1 | 89.4 |
| C-H | CO[C](O)COc1ccccc1 + hydrogen atom, [H] | 95.6 |
| C-H | COC(O)[CH]Oc1ccccc1 + hydrogen atom, [H] | 97.5 |
| C-H | [CH2]OC(O)COc1ccccc1 + hydrogen atom, [H] | 97.9 |
| C-O | CO[CH]COc1ccccc1 + hydroxyl radical, [OH] | 99.0 |
| C-O | COC(O)C[O] + phenyl radical, [c]1ccccc1 | 100.9 |
| O-H | COC([O])COc1ccccc1 + hydrogen atom, [H] | 107.7 |
| C-H | COC(O)COc1c[c]ccc1 + hydrogen atom, [H] | 112.5 |
| C-H | COC(O)COc1[c]cccc1 + hydrogen atom, [H] | 113.4 |
| C-H | COC(O)COc1cc[c]cc1 + hydrogen atom, [H] | 113.7 |

### COC(O)CP(C)C

| bond | radicals formed | enthalpy of homolysis (kcal/mol) |
| --- | --- | --- |
| C-P | [CH2]C(O)OC + C[P]C | 75.6 |
| C-P | COC(O)C[P]C + methyl radical, [CH3] | 76.0 |
| C-O | methyl radical, [CH3] + CP(C)CC([O])O | 85.4 |
| C-C | CO[CH]O + [CH2]P(C)C | 85.6 |
| C-O | methoxy radical, C[O] + CP(C)C[CH]O | 90.5 |
| C-H | CO[C](O)CP(C)C + hydrogen atom, [H] | 96.9 |
| C-H | [CH2]OC(O)CP(C)C + hydrogen atom, [H] | 97.2 |
| C-H | COC(O)[CH]P(C)C + hydrogen atom, [H] | 97.8 |
| C-H | [CH2]P(C)CC(O)OC + hydrogen atom, [H] | 97.9 |
| C-O | CO[CH]CP(C)C + hydroxyl radical, [OH] | 99.5 |
| O-H | COC([O])CP(C)C + hydrogen atom, [H] | 107.0 |